## Isomers of C10H14N2S, calculated (gas phase, 298.15 K, ±1 kJ/mol)

isomer	enthalpy above the lowest of these (kJ/mol)
C=C[C@H](CN)N/C=C/c1cccs1	3.2
C=C[C@H](CN)N/C=C\c1cccs1	0.0